Conformers, calculated (gas phase, atoms numbered as in the SMILES, hydrogens last, machine-learned potential, ±0.1 kcal/mol)

N#Cc1ccc([C@@H]2O[C@@H]2Oc2ccccc2)cc1:

conformer: shape, energy above the lowest (kcal/mol)
1: C5-C6-C7-O8 16°; O8-C9-O10-C11 84°; C9-O10-C11-C12 163°, 0.00
2: C5-C6-C7-O8 16°; O8-C9-O10-C11 -155°; C9-O10-C11-C12 4°, 1.06

N#Cc1ccc([C@@H]2O[C@H]2Oc2ccccc2)cc1:

1: C5-C6-C7-O8 -168°; O8-C9-O10-C11 -87°; C9-O10-C11-C12 20°, 0.00
2: C5-C6-C7-O8 -168°; O8-C9-O10-C11 162°; C9-O10-C11-C12 172°, 1.26

NC(=O)[C@@H]1O[C@H]1C(F)F:

1: H10-N1-C2-O3 7°; N1-C2-C4-O5 6°; O5-C6-C7-F8 43°, 0.00
2: H10-N1-C2-O3 -2°; N1-C2-C4-O5 -141°; O5-C6-C7-F8 52°, 2.43

NC(=O)[C@@H]1O[C@H]1C1CC1:

1: H10-N1-C2-O3 169°; N1-C2-C4-O5 8°; O5-C6-C7-C8 -47°, 0.00
2: H10-N1-C2-O3 169°; N1-C2-C4-O5 8°; O5-C6-C7-C8 -170°, 0.49
3: H10-N1-C2-O3 6°; N1-C2-C4-O5 7°; O5-C6-C7-C8 58°, 0.99

NC(=O)[C@@H]1O[C@@H]1[C@@H]1CO1:

1: H10-N1-C2-O3 173°; N1-C2-C4-O5 -2°; O5-C6-C7-C8 166°, 0.00
2: H10-N1-C2-O3 -163°; N1-C2-C4-O5 1°; O5-C6-C7-C8 47°; hydrogen bond N1-H···O9 2.22 Å, 0.56
3: H10-N1-C2-O3 174°; N1-C2-C4-O5 -2°; O5-C6-C7-C8 -120°, 1.22

NC(=O)[C@@H]1O[C@H]1[C@@H]1CO1:

1: H10-N1-C2-O3 170°; N1-C2-C4-O5 5°; O5-C6-C7-C8 127°, 0.00
2: H10-N1-C2-O3 7°; N1-C2-C4-O5 10°; O5-C6-C7-C8 -110°, 0.41
3: H10-N1-C2-O3 -167°; N1-C2-C4-O5 -136°; O5-C6-C7-C8 132°, 3.68
4: H10-N1-C2-O3 -177°; N1-C2-C4-O5 120°; O5-C6-C7-C8 -116°, 6.62